Distorted molecules, calculated positions (Å) and forces (eV/Å, ±0.009). Atoms in the order of the SMILES, hydrogens last

## N/C=N/CCC(=O)O

Energy above the relaxed shape: 5.54 eV

16
positions, forces
N 0.87 0.78 2.73 1.07 14.05 -2.47
C 0.57 1.17 1.37 -1.13 -4.92 1.62
N 0.60 0.13 0.54 -0.36 2.10 2.53
C 0.11 0.43 -0.72 1.77 6.71 -5.95
C -0.95 -0.35 -1.47 4.44 -0.82 -0.90
C -0.23 -1.83 -1.51 -10.47 11.13 -10.81
O -0.58 -2.27 -2.51 0.10 -5.62 -5.40
O 0.23 -2.18 -0.55 8.92 -6.05 14.57
H 0.70 -0.03 2.95 -2.14 -11.07 2.13
H 0.46 1.41 3.49 1.07 -0.96 -1.86
H -0.03 2.05 1.10 1.05 -0.03 0.39
H -0.24 1.54 -0.92 0.23 -1.16 1.52
H 1.12 0.70 -1.39 -2.07 -1.73 0.88
H -1.75 -0.34 -0.84 -2.68 -0.35 1.47
H -1.20 0.01 -2.55 0.79 -0.54 2.25
H 0.61 -1.44 0.03 -0.58 -0.73 0.03

## O=CC(=O)c1ccc(C(F)(F)F)cc1

Energy above the relaxed shape: 3.50 eV

19
positions, forces
O -3.86 -0.31 0.28 -0.49 -4.64 4.77
C -3.59 0.46 -0.51 2.70 3.36 -3.30
C -2.16 1.11 -0.89 -10.66 2.48 -1.87
O -2.27 2.17 -1.45 -0.20 1.76 -1.14
C -1.08 0.58 -0.51 14.58 -4.79 4.27
C 0.24 1.30 -0.57 -2.13 1.03 -0.51
C 1.47 0.88 -0.14 -3.00 -3.30 0.54
C 1.53 -0.43 0.40 0.59 -3.23 0.89
C 2.97 -1.11 0.70 -2.39 3.26 1.69
F 3.48 -1.73 -0.33 0.73 0.53 -0.23
F 2.87 -2.01 1.69 0.43 0.69 -0.29
F 3.75 0.02 1.16 -0.53 -2.91 -1.13
C 0.37 -1.29 0.66 1.26 7.33 -3.84
C -0.83 -0.65 0.10 -2.23 -5.37 2.82
H -4.39 0.90 -1.01 -1.35 1.70 -1.87
H 0.19 2.31 -0.94 -0.19 0.16 -0.20
H 2.28 1.49 -0.20 2.12 1.39 -0.22
H 0.45 -2.21 1.11 -0.20 -1.87 0.78
H -1.66 -1.47 0.37 0.96 2.40 -1.17

## C=CCC(=S)OCC(F)(F)F

Energy above the relaxed shape: 0.23 eV

18
positions, forces
C -1.37 2.51 1.75 -1.31 -1.88 -0.48
C -0.69 1.38 1.45 0.92 0.98 0.54
C -1.30 0.05 1.18 -0.30 0.28 1.63
C -0.98 -0.38 -0.18 0.58 -0.94 -1.05
S -2.04 -0.56 -1.38 -0.29 0.06 -0.39
O 0.34 -0.67 -0.29 -0.77 0.47 0.96
C 0.81 -1.09 -1.52 0.17 1.10 -1.62
C 2.27 -1.37 -1.33 1.15 1.66 0.75
F 2.81 -1.71 -2.48 0.16 -0.52 -0.39
F 2.95 -0.24 -0.92 -0.71 -0.81 -0.28
F 2.52 -2.29 -0.41 -0.09 -0.29 -0.15
H -0.90 3.43 1.95 0.62 0.93 0.20
H -2.47 2.48 1.78 0.83 0.08 0.00
H 0.42 1.41 1.44 -0.70 0.02 -0.07
H -0.90 -0.70 1.89 -0.16 0.39 -0.38
H -2.38 0.13 1.32 0.15 -0.17 -0.21
H 0.70 -0.29 -2.32 0.08 -1.06 1.06
H 0.34 -2.00 -1.85 -0.33 -0.28 -0.11

## C=CO[C@H](C)/C=C/C(C)=O

Energy above the relaxed shape: 5.48 eV

22
positions, forces
C -2.68 -0.88 0.21 -6.88 3.59 -16.56
C -2.13 -1.10 1.22 4.02 -2.33 14.19
O -0.89 -1.43 1.45 5.54 -0.58 -1.80
C 0.07 -1.45 0.23 3.34 5.40 4.95
C 1.40 -2.08 0.63 -3.76 -3.19 2.56
C 0.45 -0.01 -0.39 -3.67 -0.85 6.84
C 0.15 1.06 0.41 4.52 2.06 -9.28
C 0.61 2.57 -0.32 -0.88 -1.28 5.96
C 1.53 2.45 -1.46 -5.12 4.63 -3.97
O 0.30 3.59 0.36 0.86 -2.39 -2.80
H -3.70 -0.63 0.09 -1.07 0.13 0.83
H -2.33 -0.76 -0.94 0.21 -0.69 3.11
H -2.63 -1.08 2.28 0.47 -0.01 -2.22
H -0.31 -1.91 -0.50 -3.46 -4.02 -5.09
H 1.04 -3.10 1.14 1.12 1.48 -1.52
H 1.79 -1.62 1.50 0.96 1.15 0.43
H 2.06 -2.25 -0.19 0.65 -0.03 -0.61
H 0.98 -0.02 -1.25 1.32 0.22 -2.43
H -0.32 1.24 1.24 -2.79 0.14 4.74
H 0.64 2.08 -2.31 2.81 0.75 1.81
H 1.73 3.59 -1.78 0.07 -2.68 0.53
H 2.34 1.83 -1.46 1.73 -1.51 0.33